Vibrations (computed, isolated molecules, harmonic)

c1cc2c(cc1/N=N/[C@@H]1CC[C@H]3CCNCCC[C@@H]3C1)COCO2, C19H27N3O2

Frequencies (harmonic, cm-1): 10, 26, 31, 54, 81, 103, 119, 129, 156, 160, 210, 217, 222, 249, 258, 277, 315, 334, 350, 363, 380, 390, 412, 423, 440, 453, 467, 478, 499, 515, 530, 564, 583, 590, 602, 651, 715, 734, 750, 763, 768, 792, 812, 835, 848, 856, 880, 888, 912, 914, 948, 953, 970, 983, 987, 992, 1005, 1024, 1035, 1045, 1050, 1064, 1083, 1097, 1107, 1112, 1125, 1126, 1145, 1148, 1158, 1164, 1180, 1187, 1193, 1215, 1240, 1241, 1252, 1269, 1272, 1274, 1286, 1287, 1291, 1307, 1316, 1329, 1330, 1339, 1349, 1352, 1358, 1370, 1380, 1382, 1385, 1390, 1396, 1400, 1401, 1416, 1430, 1444, 1469, 1480, 1484, 1486, 1490, 1494, 1499, 1503, 1504, 1506, 1522, 1528, 1533, 1568, 1634, 1669, 2932, 2983, 2991, 3002, 3004, 3007, 3015, 3018, 3022, 3030, 3031, 3034, 3043, 3049, 3065, 3070, 3070, 3070, 3081, 3083, 3086, 3114, 3167, 3179, 3201, 3221, 3568
Zero-point energy: 12.163 eV
Entropy at 298.15 K (vibrations below 60 cm^-1 counted as 60): 617.6 J/(mol K)
Rotational constants (GHz): 0.831, 0.069, 0.067

c1cc2c(cc1/N=N/[C@@H]1CC[C@H]3CCNCCC[C@H]3C1)COCO2, C19H27N3O2

Frequencies (harmonic, cm-1): 12, 27, 30, 55, 88, 107, 118, 138, 152, 159, 184, 217, 228, 254, 282, 296, 304, 332, 347, 352, 369, 377, 405, 420, 436, 454, 468, 480, 520, 524, 540, 580, 593, 611, 626, 667, 711, 735, 753, 768, 780, 802, 811, 831, 848, 849, 875, 898, 913, 924, 931, 950, 958, 971, 986, 988, 992, 1036, 1037, 1045, 1050, 1056, 1077, 1085, 1095, 1112, 1116, 1125, 1133, 1145, 1164, 1166, 1177, 1182, 1209, 1228, 1241, 1250, 1262, 1271, 1273, 1277, 1283, 1288, 1298, 1299, 1318, 1330, 1332, 1337, 1342, 1352, 1362, 1364, 1382, 1385, 1386, 1388, 1395, 1398, 1412, 1420, 1436, 1444, 1468, 1481, 1487, 1489, 1496, 1501, 1503, 1504, 1511, 1514, 1522, 1524, 1533, 1568, 1634, 1669, 2939, 2946, 2976, 2991, 2994, 3001, 3022, 3025, 3029, 3031, 3032, 3036, 3046, 3056, 3060, 3072, 3076, 3078, 3087, 3093, 3094, 3112, 3165, 3179, 3199, 3221, 3547
Zero-point energy: 12.169 eV
Entropy at 298.15 K (vibrations below 60 cm^-1 counted as 60): 615.8 J/(mol K)
Rotational constants (GHz): 0.799, 0.072, 0.069